Dissociation curves of NC(=O)CCBr and C, C···C, calculated (gas phase, molecules kept rigid in the shapes that they have in contact, zero with the same shapes far apart, ±0.1 kcal/mol)

distance (Å): energy (kcal/mol)
3.16: -0.7
3.36: -1.8
3.56: -2.0
3.76: -1.9
3.96: -1.6
4.26: -1.2
4.56: -0.8
5.06: -0.5
5.56: -0.3
6.56: -0.1
7.56: -0.1
9.56: 0.0